Calculated bond lengths and angles (gas phase, atoms numbered as in the SMILES, hydrogens last):

CC(C)(C)[C@H]1SC[C@H]2CCCN[C@]23CN[C@@H](B(O)O)N[C@H]13:

| bond | length (Å) |
| --- | --- |
| C1-C2 | 1.528 |
| C2-C3 | 1.534 |
| C2-C4 | 1.534 |
| C2-C5 | 1.562 |
| C5-S6 | 1.827 |
| S6-C7 | 1.796 |
| C7-C8 | 1.519 |
| C8-C9 | 1.526 |
| C9-C10 | 1.537 |
| C10-C11 | 1.524 |
| C11-N12 | 1.459 |
| N12-C13 | 1.481 |
| C13-C14 | 1.534 |
| C14-N15 | 1.463 |
| N15-C16 | 1.476 |
| C16-B17 | 1.598 |
| B17-O18 | 1.356 |
| B17-O19 | 1.356 |
| C16-N20 | 1.456 |
| N20-C21 | 1.472 |
| C21-C5 | 1.543 |
| C13-C8 | 1.538 |
| C21-C13 | 1.560 |

| angle | value (degrees) |
| --- | --- |
| C1-C2-C3 | 109.0 |
| C1-C2-C4 | 109.0 |
| C1-C2-C5 | 111.4 |
| C3-C2-C4 | 106.2 |
| C3-C2-C5 | 110.0 |
| C4-C2-C5 | 111.2 |
| C2-C5-S6 | 108.3 |
| C2-C5-C21 | 115.7 |
| S6-C5-C21 | 108.0 |
| C5-S6-C7 | 97.8 |
| S6-C7-C8 | 113.6 |
| C7-C8-C9 | 112.8 |
| C7-C8-C13 | 112.7 |
| C9-C8-C13 | 110.3 |

CC(C)(C)[C@H]1SCC[C@](C)(B(O)O)[C@]1(Sc1c[nH]cn1)S(N)(=O)=O:

| bond | length (Å) |
| --- | --- |
| C1-C2 | 1.536 |
| C2-C3 | 1.530 |
| C2-C4 | 1.537 |
| C2-C5 | 1.576 |
| C5-S6 | 1.822 |
| S6-C7 | 1.805 |
| C7-C8 | 1.528 |
| C8-C9 | 1.547 |
| C9-C10 | 1.542 |
| C9-B11 | 1.619 |
| B11-O12 | 1.378 |
| B11-O13 | 1.353 |
| C9-C14 | 1.578 |
| C14-S15 | 1.873 |
| S15-C16 | 1.749 |
| C16:C17 | 1.370 |
| C17:N18 | 1.368 |
| N18:C19 | 1.358 |
| C19:N20 | 1.308 |
| C14-S21 | 1.833 |
| S21-N22 | 1.620 |
| S21=O23 | 1.429 |
| S21=O24 | 1.443 |
| C14-C5 | 1.607 |
| N20:C16 | 1.384 |

| angle | value (degrees) |
| --- | --- |
| C1-C2-C3 | 110.2 |
| C1-C2-C4 | 105.0 |
| C1-C2-C5 | 111.0 |
| C3-C2-C4 | 106.7 |
| C3-C2-C5 | 116.0 |
| C4-C2-C5 | 107.3 |
| C2-C5-S6 | 113.4 |
| C2-C5-C14 | 124.1 |
| S6-C5-C14 | 108.7 |
| C5-S6-C7 | 101.4 |
| S6-C7-C8 | 110.0 |
| C7-C8-C9 | 113.3 |
| C8-C9-C10 | 106.1 |
| C8-C9-B11 | 107.0 |

CC(C)(C)[C@H]1SCC[C@@](C)(B(O)O)[C@@]1(Sc1c[nH]cn1)S(N)(=O)=O:

| bond | length (Å) |
| --- | --- |
| C1-C2 | 1.534 |
| C2-C3 | 1.539 |
| C2-C4 | 1.536 |
| C2-C5 | 1.589 |
| C5-S6 | 1.843 |
| S6-C7 | 1.796 |
| C7-C8 | 1.512 |
| C8-C9 | 1.544 |
| C9-C10 | 1.550 |
| C9-B11 | 1.621 |
| B11-O12 | 1.368 |
| B11-O13 | 1.357 |
| C9-C14 | 1.582 |
| C14-S15 | 1.879 |
| S15-C16 | 1.750 |
| C16:C17 | 1.373 |
| C17:N18 | 1.370 |
| N18:C19 | 1.360 |
| C19:N20 | 1.308 |
| C14-S21 | 1.856 |
| S21-N22 | 1.627 |
| S21=O23 | 1.426 |
| S21=O24 | 1.430 |
| C14-C5 | 1.569 |
| N20:C16 | 1.382 |

| angle | value (degrees) |
| --- | --- |
| C1-C2-C3 | 106.3 |
| C1-C2-C4 | 106.2 |
| C1-C2-C5 | 116.4 |
| C3-C2-C4 | 107.7 |
| C3-C2-C5 | 105.7 |
| C4-C2-C5 | 114.0 |
| C2-C5-S6 | 104.1 |
| C2-C5-C14 | 125.2 |
| S6-C5-C14 | 112.8 |
| C5-S6-C7 | 102.3 |
| S6-C7-C8 | 111.5 |
| C7-C8-C9 | 113.7 |
| C8-C9-C10 | 105.7 |
| C8-C9-B11 | 107.5 |